## Calculated bond strengths of CB(C)CC(C)C (gas phase, 298.15 K, machine-learned potential, ±0.4 kcal/mol)

bond: radicals formed | bond dissociation enthalpy (kcal/mol)
C-B: methyl radical ([CH3]) + C[B]CC(C)C | 102.8
C-H: [CH2]C(C)CB(C)C + hydrogen atom ([H]) | 101.6
C-B: C[B]C + [CH2]C(C)C | 100.9
C-H: [CH2]B(C)CC(C)C + hydrogen atom ([H]) | 96.0
C-H: CB(C)C[C](C)C + hydrogen atom ([H]) | 92.4
C-H: CB(C)[CH]C(C)C + hydrogen atom ([H]) | 91.5
C-C: C[CH]CB(C)C + methyl radical ([CH3]) | 84.0
C-C: [CH2]B(C)C + isopropyl radical (C[CH]C) | 80.0